Effects of one substituent (calculated, gas phase, 298.15 K, machine-learned potential, ±0.5 kcal/mol)

Bond dissociation enthalpy:

substituent,molecule,product,bond dissociation enthalpy (kcal/mol)
trifluoromethyl,O=CC1CCN(C(F)(F)F)C(=O)C1,O=CC1[CH]C(=O)N(C(F)(F)F)CC1 + [H],93.3
isopropyl,CC(C)N1CCC(C=O)CC1=O,CC(C)N1CCC(C=O)[CH]C1=O + [H],93.6
chloro,O=CC1CCN(Cl)C(=O)C1,O=CC1[CH]C(=O)N(Cl)CC1 + [H],94.2
benzyl,O=CC1CCN(Cc2ccccc2)C(=O)C1,O=CC1[CH]C(=O)N(Cc2ccccc2)CC1 + [H],94.3
acetoxy,CC(=O)ON1CCC(C=O)CC1=O,CC(=O)ON1CCC(C=O)[CH]C1=O + [H],96.2

Imine formation with methylamine with CN:

substituent,molecule,product,reaction enthalpy (kcal/mol)
carboxy,CCC(=O)C(=O)O,CCC(=NC)C(=O)O + O,-5.0
carboxymethyl,CCC(=O)CC(=O)O,CCC(CC(=O)O)=NC + O,-2.3
2-hydroxyethyl,CCC(=O)CCO,CCC(CCO)=NC + O,0.0
methoxymethyl,CCC(=O)COC,CCC(COC)=NC + O,0.5
ethyl,CCC(=O)CC,CCC(CC)=NC + O,1.7

Proton affinity:

substituent,molecule,product,proton affinity (kcal/mol)
bromo,CC(C)(C)C(N)C(=O)OCBr,CC(C)(C)C([NH3+])C(=O)OCBr,219.1
ethynyl,C#CCOC(=O)C(N)C(C)(C)C,C#CCOC(=O)C([NH3+])C(C)(C)C,222.1
vinyl,C=CCOC(=O)C(N)C(C)(C)C,C=CCOC(=O)C([NH3+])C(C)(C)C,223.6
methylsulfonyl,CC(C)(C)C(N)C(=O)OCS(C)(=O)=O,CC(C)(C)C([NH3+])C(=O)OCS(C)(=O)=O,225.1
acetyl,CC(=O)COC(=O)C(N)C(C)(C)C,CC(=O)COC(=O)C([NH3+])C(C)(C)C,227.7